**Bond lengths and angles, calculated (isolated molecules, atoms numbered as in the SMILES, hydrogens last)**

**CC(=O)CC(=O)C(=O)Oc1ccccc1**

bond: length (Å)
C1-C2: 1.501
C2=O3: 1.211
C2-C4: 1.518
C4-C5: 1.507
C5=O6: 1.203
C5-C7: 1.530
C7=O8: 1.201
C7-O9: 1.335
O9-C10: 1.399
C10:C11: 1.385
C11:C12: 1.389
C12:C13: 1.392
C13:C14: 1.390
C14:C15: 1.391
C15:C10: 1.383

angle: value (degrees)
C1-C2-O3: 122.8
C1-C2-C4: 116.8
O3-C2-C4: 120.4
C2-C4-C5: 110.3
C4-C5-O6: 124.5
C4-C5-C7: 113.6
O6-C5-C7: 121.8
C5-C7-O8: 121.7
C5-C7-O9: 111.6
O8-C7-O9: 126.6
C7-O9-C10: 116.7
O9-C10-C11: 119.7
O9-C10-C15: 117.9
C11-C10-C15: 122.3

**CC(=O)CC(=O)C(=O)c1ccc(C)cc1**

bond: length (Å)
C1-C2: 1.501
C2=O3: 1.212
C2-C4: 1.516
C4-C5: 1.509
C5=O6: 1.208
C5-C7: 1.534
C7=O8: 1.218
C7-C9: 1.475
C9:C10: 1.395
C10:C11: 1.389
C11:C12: 1.394
C12-C13: 1.501
C12:C14: 1.398
C14:C15: 1.384
C15:C9: 1.398

angle: value (degrees)
C1-C2-O3: 122.7
C1-C2-C4: 117.0
O3-C2-C4: 120.2
C2-C4-C5: 109.8
C4-C5-O6: 123.5
C4-C5-C7: 114.6
O6-C5-C7: 121.8
C5-C7-O8: 116.1
C5-C7-C9: 120.5
O8-C7-C9: 123.3
C7-C9-C10: 122.4
C7-C9-C15: 118.0
C10-C9-C15: 119.5
C9-C10-C11: 119.8